Proton affinities, computed (isolated molecules, 298.15 K, ±2 kJ/mol)

O=C(O)C1CCC(F)N1:

ion formed             atom  proton affinity (kJ/mol)
O=C(O)C1CCC(F)[NH2+]1  N     892
OC(=[OH+])C1CCC(F)N1   O     845

O=C(O)C1CCC(O)(Cl)CNC1:

ion formed                   atom  proton affinity (kJ/mol)
O=C(O)C1CCC(O)(Cl)C[NH2+]C1  N     947

O=C(O)C1CCC(OCc2cccc3cccnc23)C1F:

ion formed                            atom  proton affinity (kJ/mol)
O=C(O)C1CCC(OCc2cccc3ccc[nH+]c23)C1F  N     1016
OC(=[OH+])C1CCC(OCc2cccc3cccnc23)C1F  O     916